# Reaction enthalpies from bond strengths (calculated, gas phase, 298.15 K, bond dissociation enthalpies in kcal/mol, from a machine-learned potential, ±0.6 kcal/mol)

CC(C)(C)c1cc(S)cc(C2CC2)n1 + CCl → CC(C)(C)C + Sc1cc(Cl)nc(C2CC2)c1; broken C-C in CC(C)(C)c1cc(S)cc(C2CC2)n1 96.1, C-Cl in CCl 83.6; formed C-C in CC(C)(C)C 87.6, C-Cl in Sc1cc(Cl)nc(C2CC2)c1 92.8; ΔH 179.7 - 180.4 = -0.7 kcal/mol